**Computed tautomers (isolated molecules, 298.15 K, from a machine-learned potential, ±1.9 kJ/mol)**

tautomer A: tautomer B; ΔH (A to B) (kJ/mol); ΔG (A to B) (kJ/mol); B at equilibrium (%)
- C#CCOC(=O)C(N)C=O: C#CCOC(O)C(=N)C=O; 80.0; 81.4; <1
- C#CCOC(=O)C(N)C=O: C#CCOC(=O)C(=N)CO; 13.6; 14.3; <1
- C#CCOC(=O)C(N)C=O: C#CCOC(=O)C(N)=CO; -8.7; -8.9; 97
- C#CCOC(=O)C(N)CN: C#CCOC(O)=C(N)CN; 89.0; 88.9; <1
- C#CCOC(=O)C(N)CN: C#CCOC(O)C(N)=CN; 75.0; 73.1; <1
- C#CCOC(=O)C(N)CN: C#CCOC(O)C(=N)CN; 68.2; 67.5; <1
- C#CCOC(=O)C(N)CN: C#CCOC(O)C(N)C=N; 69.8; 70.4; <1
- C#CCOC(=O)C(N)CO: C#CCOC(O)C(=N)CO; 78.3; 78.5; <1
- C#CCOC(=O)C(N)CO: C#CCOC(O)=C(N)CO; 92.4; 93.2; <1
- C#CCOC(=O)C(N)CO: C#CCOC(O)C(N)=CO; 92.0; 90.2; <1
- C#CCOC(=O)C(N)CO: C#CCOC(O)C(N)C=O; 53.8; 54.5; <1
- C#CCOC(=O)C(N)Cc1ccccc1: C#CCOC(O)C(=N)Cc1ccccc1; 75.3; 75.5; <1
- C#CCOC(=O)C(N)Cc1ccccc1: C#CCOC(O)C(N)=Cc1ccccc1; 77.4; 78.1; <1
- C#CCOC(=O)C(N)Cc1ccccc1: C#CCOC(O)=C(N)Cc1ccccc1; 92.3; 92.2; <1
- C#CCOC(=O)C(N)F: C#CCOC(O)C(=N)F; 66.8; 68.0; <1
- C#CCOC(=O)C(N)F: C#CCOC(O)=C(N)F; 122.3; 121.5; <1
- C#CCOC(=O)C(N)N(C)C: C#CCOC(O)C(=N)N(C)C; 34.0; 34.6; <1
- C#CCOC(=O)C(N)N(C)C: C#CCOC(O)=C(N)N(C)C; 92.7; 91.3; <1
- C#CCOC(=O)C(N)O: C#CCOC(O)C(N)=O; -13.2; -12.2; >99
- C#CCOC(=O)C(N)O: C#CCOC(O)=C(N)O; 102.9; 103.2; <1
- C#CCOC(=O)C(N)O: C#CCOC(O)C(=N)O; 37.7; 40.4; <1
- C#CCOC(=O)C(N)S: C#CCOC(O)C(=N)S; 60.5; 61.5; <1
- C#CCOC(=O)C(N)S: C#CCOC(O)=C(N)S; 103.8; 101.6; <1
- C#CCOC(=O)C(N)S: C#CCOC(O)C(N)=S; 27.3; 30.6; <1